**Reaction thermochemistry, calculated (isolated molecules, 298.15 K, ±0.8 kcal/mol)**

reaction	type	heat of reaction (kcal/mol)
CN(C)CC(=O)OC(=O)COC(F)(F)F + chlorine (ClCl) = CN(C)CC(=O)OC(=O)C(Cl)OC(F)(F)F + hydrogen chloride (Cl)	chlorination of a saturated carbon	-21.9
CN(C)CC(=O)OC(=O)COC(F)(F)F + methane (C) = CCOC(F)(F)F + CN(C)CC(=O)OC=O	exchange of groups with methane	2.7
CN(C)CC(=O)OC(=O)COC(F)(F)F + chlorine (ClCl) = CN(C)C(Cl)C(=O)OC(=O)COC(F)(F)F + hydrogen chloride (Cl)	chlorination of a saturated carbon	-28.3
CN(C)CC(=O)OC(=O)COC(F)(F)F + water (O) = CN(C)CC(=O)O + O=C(O)COC(F)(F)F	hydrolysis of the C(=O)-O bond	-9.0
CN(C)CC(=O)OC(=O)COC(F)(F)F + methane (C) = CC(=O)OC(=O)COC(F)(F)F + trimethylamine (CN(C)C)	exchange of groups with methane	3.0
CN(C)CC(=O)OC(=O)Cc1ccco1 + nitric acid (O[N+](=O)[O-]) = CN(C)CC(=O)OC(=O)Cc1ccc([N+](=O)[O-])o1 + water (O)	nitration of the aromatic ring with nitric acid	-24.2
CN(C)CC(=O)OC(=O)Cc1ccco1 + water (O) = CN(C)CC(=O)O + 2-carboxymethylfuran (O=C(O)Cc1ccco1)	hydrolysis of the C(=O)-O bond	-8.3
CN(C)CC(=O)OC(=O)Cc1ccco1 + chlorine (ClCl) = CN(C)CC(=O)OC(=O)Cc1cc(Cl)co1 + hydrogen chloride (Cl)	chlorination of the aromatic ring	-26.7
CN(C)CC(=O)OC(=O)Cc1ccco1 + chlorine (ClCl) = CN(C)CC(=O)OC(=O)C(Cl)c1ccco1 + hydrogen chloride (Cl)	chlorination of a saturated carbon	-21.3
CN(C)CC(=O)OC(=O)Cc1ccco1 + chlorine (ClCl) = CN(C)CC(=O)OC(=O)Cc1occc1Cl + hydrogen chloride (Cl)	chlorination of the aromatic ring	-27.3
CN(C)CC(=O)OC(=O)Cc1ccco1 + methane (C) = CC(=O)OC(=O)Cc1ccco1 + trimethylamine (CN(C)C)	exchange of groups with methane	2.9
CN(C)CC(=O)OC(=O)Cc1ccco1 + methane (C) = CC(=O)OC(=O)CN(C)C + 2-methylfuran (Cc1ccco1)	exchange of groups with methane	0.6
CN(C)CC(=O)OC(=O)Cc1ccco1 + nitric acid (O[N+](=O)[O-]) = CN(C)CC(=O)OC(=O)Cc1cc([N+](=O)[O-])co1 + water (O)	nitration of the aromatic ring with nitric acid	-27.4
COC(=O)CC(=O)OC(=O)CC=O + chlorine (ClCl) = O=CCC(=O)OC(=O)CC(=O)OCCl + hydrogen chloride (Cl)	chlorination of a saturated carbon	-26.7
COC(=O)CC(=O)OC(=O)CC=O + hydroxylamine (NO) = COC(=O)CC(=O)OC(=O)CC=NO + water (O)	oxime formation	-14.9
COC(=O)CC(=O)OC(=O)CC=O + hydrogen peroxide (OO) = COC(=O)CC(=O)OC(=O)CC(=O)O + water (O)	oxidation of the C(=O)-H group with hydrogen peroxide	-87.2
COC(=O)CC(=O)OC(=O)CC=O + water (O) = methanol (CO) + O=CCC(=O)OC(=O)CC(=O)O	hydrolysis of the C(=O)-O bond	5.4
COC(=O)CC(=O)OC(=O)CC=O + hydrogen cyanide (C#N) = COC(=O)CC(=O)OC(=O)CC(O)C#N	addition of hydrogen cyanide to the carbonyl group	-13.9
COC(=O)CC(=O)OC(=O)CC=O + methane (C) = CC(=O)OC(=O)CC=O + methyl acetate (COC(C)=O)	exchange of groups with methane	-1.0
COC(=O)CC(=O)OC(=O)CC=O + chlorine (ClCl) = COC(=O)C(Cl)C(=O)OC(=O)CC=O + hydrogen chloride (Cl)	chlorination of a saturated carbon	-20.0
COC(=O)CC(=O)OC(=O)CC=O + hydrogen ([H][H]) = COC(=O)CC(=O)OC(=O)CCO	hydrogenation of the C=O bond	-21.4
COC(=O)CC(=O)OC(=O)CF + water (O) = methanol (CO) + O=C(O)CC(=O)OC(=O)CF	hydrolysis of the C(=O)-O bond	5.6
COC(=O)CC(=O)OC(=O)CF + chlorine (ClCl) = COC(=O)C(Cl)C(=O)OC(=O)CF + hydrogen chloride (Cl)	chlorination of a saturated carbon	-19.3
COC(=O)CC(=O)OC(=O)CF + methane (C) = CCC(=O)OC(=O)CF + methyl formate (COC=O)	exchange of groups with methane	6.4
COC(=O)CC(=O)OC(=O)CF + methane (C) = CCF + COC(=O)CC(=O)OC=O	exchange of groups with methane	3.0
COC(=O)CC(=O)OC(=O)CF + water (O) = COC(=O)CC(=O)O + O=C(O)CF	hydrolysis of the C(=O)-O bond	-9.2
COC(=O)CC(=O)OC(=O)CF + chlorine (ClCl) = O=C(CC(=O)OC(=O)CF)OCCl + hydrogen chloride (Cl)	chlorination of a saturated carbon	-25.9